**Vibrations (computed, isolated molecules, harmonic)**

**O=S(=O)(O)C[SiH3], CH6O3SSi**

Vibrational wavenumbers, cm⁻¹: 11, 116, 147, 228, 305, 342, 453, 494, 521, 532, 623, 752, 812, 841, 851, 940, 963, 966, 1113, 1154, 1177, 1220, 1422, 1438, 2267, 2289, 2300, 3071, 3139, 3796
Zero-point energy: 2.125 eV
Entropy at 298.15 K (vibrations below 60 cm^-1 counted as 60): 366.0 J/(mol K)
Rotational constants (GHz): 4.674, 1.517, 1.512

**O=[N+]([O-])CS(=O)(=O)O, CH3NO5S**

Vibrational wavenumbers, cm⁻¹: 53, 113, 175, 280, 310, 392, 432, 461, 516, 565, 623, 743, 812, 889, 942, 951, 1196, 1208, 1239, 1308, 1398, 1441, 1466, 1627, 3113, 3198, 3674
Zero-point energy: 1.805 eV
Entropy at 298.15 K (vibrations below 60 cm^-1 counted as 60): 365.2 J/(mol K)
Rotational constants (GHz): 3.689, 1.317, 1.216

**C=CCCS(C)(=O)=O, C5H10O2S**

Vibrational wavenumbers, cm⁻¹: 59, 62, 105, 143, 199, 271, 286, 306, 366, 432, 499, 529, 636, 755, 780, 785, 941, 944, 958, 979, 994, 1021, 1054, 1101, 1182, 1220, 1254, 1311, 1327, 1352, 1367, 1378, 1457, 1461, 1464, 1464, 1502, 1695, 3051, 3061, 3064, 3104, 3128, 3142, 3150, 3169, 3176, 3240
Zero-point energy: 4.025 eV
Entropy at 298.15 K (vibrations below 60 cm^-1 counted as 60): 404.5 J/(mol K)
Rotational constants (GHz): 4.002, 0.842, 0.841

**CC(=O)CCS(C)(=O)=O, C5H10O3S**

Vibrational wavenumbers, cm⁻¹: 38, 54, 116, 151, 188, 212, 261, 292, 311, 352, 437, 470, 487, 511, 605, 671, 738, 783, 845, 932, 980, 982, 996, 1030, 1075, 1159, 1188, 1214, 1240, 1323, 1355, 1366, 1386, 1414, 1450, 1456, 1459, 1471, 1474, 1485, 1774, 3041, 3044, 3063, 3084, 3113, 3116, 3148, 3168, 3168, 3187
Zero-point energy: 4.145 eV
Entropy at 298.15 K (vibrations below 60 cm^-1 counted as 60): 419.2 J/(mol K)
Rotational constants (GHz): 2.671, 0.941, 0.899

**CS(=O)(=O)CB(O)O, C2H7BO4S**

Vibrational wavenumbers, cm⁻¹: 71, 76, 182, 218, 280, 287, 314, 360, 432, 472, 496, 560, 622, 718, 778, 781, 811, 870, 974, 982, 1034, 1102, 1122, 1176, 1200, 1354, 1362, 1386, 1419, 1462, 1464, 1477, 3055, 3061, 3129, 3167, 3175, 3680, 3849
Zero-point energy: 3.035 eV
Entropy at 298.15 K (vibrations below 60 cm^-1 counted as 60): 386.0 J/(mol K)
Rotational constants (GHz): 3.250, 1.146, 1.068